Calculated conformers (isolated molecules, atoms numbered as in the SMILES, hydrogens last, from a machine-learned potential, ±0.1 kcal/mol)

CS(=O)(=O)CC#CC[N+](=O)[O-]

| conformer | shape | relative energy (kcal/mol) |
| --- | --- | --- |
| 1 | C1-S2-C5-C6 57°; C7-C8-N9-O10 -174° | 0.00 |
| 2 | C1-S2-C5-C6 -61°; C7-C8-N9-O10 90° | 2.18 |
| 3 | C1-S2-C5-C6 180°; C7-C8-N9-O10 -79° | 3.44 |

C=Cc1cccc(NCC2CC2)c1

| conformer | shape | relative energy (kcal/mol) |
| --- | --- | --- |
| 1 | C1-C2-C3-C4 -178°; C6-C7-N8-C9 166°; C7-N8-C9-C10 -173°; N8-C9-C10-C11 153° | 0.00 |
| 2 | C1-C2-C3-C4 -3°; C6-C7-N8-C9 18°; C7-N8-C9-C10 174°; N8-C9-C10-C11 -152° | 0.13 |
| 3 | C1-C2-C3-C4 -3°; C6-C7-N8-C9 -164°; C7-N8-C9-C10 173°; N8-C9-C10-C11 -83° | 0.22 |
| 4 | C1-C2-C3-C4 -171°; C6-C7-N8-C9 161°; C7-N8-C9-C10 -65°; N8-C9-C10-C11 -155° | 0.65 |
| 5 | C1-C2-C3-C4 10°; C6-C7-N8-C9 -23°; C7-N8-C9-C10 -65°; N8-C9-C10-C11 -154° | 0.81 |